**Calculated bonds broken and formed (gas phase, 298.15 K, bond dissociation enthalpies in kcal/mol, ±0.5 kcal/mol)**

C=CN1CCOC(N)C1 + chloromethane, CCl → methylamine, CN + C=CN1CCOC(Cl)C1: ΔH 6.4 kcal/mol
  broken: N-C in C=CN1CCOC(N)C1 91.2, C-Cl in chloromethane, CCl 83.6
  formed: N-C in methylamine, CN 84.2, C-Cl in C=CN1CCOC(Cl)C1 84.2

C=CN1CCOC(OC)C1 + methane, C → ethane, CC + C=CN1CCOC(O)C1: ΔH -7.5 kcal/mol
  broken: C-O in C=CN1CCOC(OC)C1 84.4, C-H in methane, C 104.7
  formed: C-C in ethane, CC 90.0, O-H in C=CN1CCOC(O)C1 106.6

CC(=O)C1CN(Br)CCO1 + hydrogen sulfide, S → CC(=O)S + BrN1CCOCC1: ΔH 2.0 kcal/mol
  broken: C-C in CC(=O)C1CN(Br)CCO1 80.7, S-H in hydrogen sulfide, S 90.9
  formed: C-S in CC(=O)S 74.1, C-H in BrN1CCOCC1 95.5

CC(=O)C1CN(C(C)(C)C)CCO1 + hydrogen, [H][H] → methane, C + CC(=O)C1CN(C(C)C)CCO1: ΔH -11.4 kcal/mol
  broken: C-C in CC(=O)C1CN(C(C)(C)C)CCO1 81.5, H-H in hydrogen, [H][H] 104.1
  formed: C-H in methane, C 104.7, C-H in CC(=O)C1CN(C(C)C)CCO1 92.3